Calculated electron affinities of radicals (isolated molecules, 298.15 K, machine-learned potential, ±2 kJ/mol)

radical                           anion                              electron affinity (kJ/mol)
[CH2]C(=O)NN1CCC(N(C)C)C1         [CH2-]C(=O)NN1CCC(N(C)C)C1         158.8
CC(=O)[N]N1CCC(N(C)C)C1           CC(=O)[N-]N1CCC(N(C)C)C1           162.0
[CH2]C(=O)NN1CCC(N)C1             [CH2-]C(=O)NN1CCC(N)C1             167.8
CC(=O)[N]N1CCC(N)C1               CC(=O)[N-]N1CCC(N)C1               170.0
CC(=O)NN1CCC([NH])C1              CC(=O)NN1CCC([NH-])C1              127.3
[CH2]C(=O)NN1CCC(S(C)(=O)=O)C1    [CH2-]C(=O)NN1CCC(S(C)(=O)=O)C1    210.4
CC(=O)[N]N1CCC(S(C)(=O)=O)C1      CC(=O)[N-]N1CCC(S(C)(=O)=O)C1      235.7
CC(=O)NN1CC[C](S(C)(=O)=O)C1      CC(=O)NN1CC[C-](S(C)(=O)=O)C1      218.1
[CH2]S(=O)(=O)C1CCN(NC(C)=O)C1    [CH2-]S(=O)(=O)C1CCN(NC(C)=O)C1    254.6
[CH2]C(=O)NN1CCC(S)C1             [CH2-]C(=O)NN1CCC(S)C1             199.1
CC(=O)[N]N1CCC(S)C1               CC(=O)[N-]N1CCC(S)C1               186.5
CC(=O)NN1CCC([S])C1               CC(=O)NN1CCC([S-])C1               242.1
[CH2]C(=O)NN1CCC([N+](=O)[O-])C1  [CH2-]C(=O)NN1CCC([N+](=O)[O-])C1  206.2
CC(=O)[N]N1CCC([N+](=O)[O-])C1    CC(=O)[N-]N1CCC([N+](=O)[O-])C1    213.8
[CH2]C(=O)OC1CCN(C#N)C1           [CH2-]C(=O)OC1CCN(C#N)C1           216.2
[CH2]C(=O)OC1CCN(C(C)=O)C1        [CH2-]C(=O)OC1CCN(C(C)=O)C1        205.8
[CH2]C(=O)N1CCC(OC(C)=O)C1        [CH2-]C(=O)N1CCC(OC(C)=O)C1        160.2
[CH2]C(=O)OC1CCN(C(C)C)C1         [CH2-]C(=O)OC1CCN(C(C)C)C1         178.4